Computed tautomers (gas phase, 298.15 K, ±0.4 kcal/mol)

| tautomer A | tautomer B | ΔH (A to B) (kcal/mol) | ΔG (A to B) (kcal/mol) | B at equilibrium (%) |
| --- | --- | --- | --- | --- |
| N=C(O)n1cnnc1Br | NC(=O)n1cnnc1Br | -15.2 | -15.7 | >99 |